Electron affinities of radicals (computed, isolated molecules, 298.15 K, ±2 kJ/mol)

radical                     anion                        electron affinity (kJ/mol)
[CH2]C(=O)c1cccc(C(C)=O)c1  [CH2-]C(=O)c1cccc(C(C)=O)c1  226